Computed acidities of C#CC1CCC(Br)CC1(C(C)=O)C(C)C (isolated molecules, 298.15 K, ±3 kJ/mol)

{"ion_formed": "C#CC1CCC(Br)CC1(C([CH2-])=O)C(C)C", "atom": "C", "deprotonation_enthalpy_kj_per_mol": 1496}
{"ion_formed": "[C-]#CC1CCC(Br)CC1(C(C)=O)C(C)C", "atom": "C", "deprotonation_enthalpy_kj_per_mol": 1530}